**Tautomeric equilibria (computed, gas phase, 298.15 K, ±1.7 to 4 kJ/mol)**

| tautomer A | tautomer B | ΔH (A to B) (kJ/mol) | ΔG (A to B) (kJ/mol) |
| --- | --- | --- | --- |
| CN(C)C1CCC(=O)C(C(N)=O)C1 | CN(C)C1CC=C(O)C(=C(N)O)C1 | 116 | 115 |
| CN(C)C1CCC(=O)C(C(N)=O)C1 | CN(C)C1CCC(O)=C(C(N)=O)C1 | -1 | -1 |
| CN(C)C1CCC(=O)C(C(N)=O)C1 | CN(C)C1CC=C(O)C(C(N)=O)C1 | 43 | 43 |
| CN(C)C1CCC(=O)C(C(N)=O)C1 | CN(C)C1CC=C(O)C(C(=N)O)C1 | 99 | 99 |
| CC(=O)COC(=O)CC=O | CC(O)=COC(=O)C=CO | 37 | 43 |
| CC(=O)COC(=O)CC=O | CC(O)=COC(=O)CC=O | 35 | 41 |
| CC(=O)COC(=O)CC=O | CC(=O)COC(=O)C=CO | -12 | -6 |
| C=C(C)CC(=O)C(=O)CC(F)(F)F | C=C(C)C=C(O)C(=O)CC(F)(F)F | -2 | 1 |
| C=C(C)CC(=O)C(=O)CC(F)(F)F | CC(C)=CC(=O)C(=O)CC(F)(F)F | -15 | -18 |
| C=C(C)CC(=O)C(=O)CC(F)(F)F | C=C(C)C=C(O)C(O)=CC(F)(F)F | 46 | 49 |
| C=C(C)CC(=O)C(=O)CC(F)(F)F | C=C(C)CC(=O)C(O)=CC(F)(F)F | 21 | 22 |
| C=CC=C(C=O)NC(C)=O | C=CCC(C=O)=NC(=C)O | 129 | 131 |
| C=CC=C(C=O)NC(C)=O | C=CC=C(C=O)N=C(C)O | 39 | 43 |
| C=CC=C(C=O)NC(C)=O | C=CC=C(C=O)NC(=C)O | 102 | 106 |
| C=CC=C(C=O)NC(C)=O | C=C(O)N=C(C=O)C=CC | 108 | 110 |
| CCCNC(=O)OCC=O | CCCNC(=O)OC=CO | 29 | 26 |
| CCCNC(=O)OCC=O | CCCN=C(O)OC=CO | 117 | 116 |
| CCCNC(=O)OCC=O | CCCN=C(O)OCC=O | 80 | 80 |
| CC(C)(C)CC=Cc1cccc(S)c1 | CC(C)(C)CC=CC1=CC=CC(=S)C1 | 88 | 90 |
| C#CC1CC(C=O)CCC1=O | C#CC1CC(=CO)CCC1=O | 35 | 34 |
| C#CC1CC(C=O)CCC1=O | C#CC1=C(O)CCC(=CO)C1 | 36 | 36 |
| C#CC1CC(C=O)CCC1=O | C#CC1CC(C=O)CC=C1O | 38 | 38 |
| C#CC1CC(C=O)CCC1=O | C#CC1CC(=CO)CC=C1O | 68 | 69 |
| NCCOC(=O)CC(F)(F)F | NCCOC(O)=CC(F)(F)F | 88 | 91 |
| N#CC1(N)CC1[N+](=O)[O-] | N#CC1(N)CC1=[N+]([O-])O | 116 | 113 |
| Cc1ncc(NS(=O)(=O)C2CCCCCC2)cc1Oc1nnn[nH]1 | C=C1NC=C(NS(=O)(=O)C2CCCCCC2)C=C1Oc1nn[nH]n1 | 98 | 99 |
| Cc1ncc(NS(=O)(=O)C2CCCCCC2)cc1Oc1nnn[nH]1 | C=C1NC=C(NS(=O)(=O)C2CCCCCC2)C=C1Oc1nnn[nH]1 | 106 | 106 |
| Cc1ncc(NS(=O)(=O)C2CCCCCC2)cc1Oc1nnn[nH]1 | Cc1ncc(NS(=O)(=O)C2CCCCCC2)cc1Oc1nn[nH]n1 | 7 | 8 |